## Isomers of C15H20N2O3S (computed, gas phase, 298.15 K, ±1.3 kJ/mol)

isomer: ΔH relative to the lowest isomer listed (kJ/mol)
- NS(=O)(=O)[C@H]1CC[C@@H]1NC(=O)[C@@H]1CCCc2ccccc21: 0.0
- NS(=O)(=O)[C@H]1CC[C@H]1NC(=O)[C@H]1CCCc2ccccc21: 6.6
- NS(=O)(=O)[C@H]1CC[C@@H]1NC(=O)[C@H]1CCCc2ccccc21: 8.1
- NS(=O)(=O)[C@H]1CC[C@H]1NC(=O)[C@@H]1CCCc2ccccc21: 11.8